Calculated proton affinities (isolated molecules, 298.15 K, ±2 kJ/mol)

**COCOCc1snc(C#N)c1C=NO**

ion formed: atom, proton affinity (kJ/mol)
COCOCc1s[nH+]c(C#N)c1C=NO: N, 874
COCOCc1snc(C#N)c1C=[NH+]O: N, 869
COCOCc1snc(C#[NH+])c1C=NO: N, 819

**COCOc1ncsn1**

COCOc1nsc[nH+]1: N, 886
COCOc1ncs[nH+]1: N, 882
C[OH+]COc1ncsn1: O, 836